## Geometry and vibrations (calculated, gas phase, Å, at the energy minimum)

### CC(=O)NCN(CCO)[C@@H]1C[C@](C=O)(B(O)O)CN[C@@H]2CCC[C@@H]12, C15H28BN3O5

52
CC(=O)NCN(CCO)[C@@H]1C[C@](C=O)(B(O)O)CN[C@@H]2CCC[C@@H]12 C15H28BN3O5
C 0.0885 -0.1417 0.5114
C -0.5665 0.8352 -0.4488
O -3.3844 -3.0671 2.9113
H 2.7244 -1.5633 -0.9606
C 2.6886 1.5571 -3.6255
O -2.5047 -0.4676 3.7036
C -1.9512 -1.3874 1.5641
C -2.2950 2.3981 -1.0067
H -2.8332 -0.3809 -1.0745
C 0.1054 2.2022 -0.5213
H -3.9268 -1.4653 0.5804
N -3.0030 0.1551 -0.2342
C 2.2677 -0.8858 1.3097
H 4.2195 -0.9500 2.1440
C -0.9426 3.1181 -1.1863
H -3.7119 -0.1369 1.6950
H 3.6355 1.5737 -4.1579
O -2.1749 -3.8704 1.0638
H -3.0792 3.0351 -0.6036
O 4.0044 0.8136 1.1770
H -2.0389 1.5339 0.9550
H -2.6213 -4.6849 1.3083
H 1.8933 1.2503 -4.3014
H 4.2230 -1.0773 0.3888
H -0.7193 3.2557 -2.2440
C 2.8254 0.6553 -2.4254
H 1.8775 -0.4114 2.2110
H -0.0306 -2.2067 1.0938
N 1.8129 -0.2207 -2.2238
H -0.6111 0.3915 -1.4542
H 1.0601 2.1840 -1.0404
C 1.7586 -1.0724 -1.0491
H -3.5203 -2.2772 3.4488
H 1.0113 -1.8437 -1.2598
C -3.2165 -0.7031 0.9044
B -2.5164 -2.8477 1.8932
H -2.6598 2.0095 -1.9596
H 3.8733 1.0640 0.2543
H 2.1496 -1.9748 1.4349
H 2.4852 2.5674 -3.2733
C -1.6497 -0.7850 2.8987
H -0.9446 4.1079 -0.7342
C 3.7535 -0.5673 1.2347
H 0.3131 2.5356 0.4987
H -0.9972 -1.8479 -0.3048
H 0.1109 0.3695 1.4791
O 3.7902 0.7222 -1.6778
C -0.7035 -1.4566 0.6719
H -0.5846 -0.7047 3.1789
N 1.5047 -0.3559 0.1831
H 1.0232 -0.1843 -2.8405
C -2.0126 1.2027 -0.0903

Frequencies (harmonic, cm-1): 21, 28, 37, 52, 61, 64, 72, 79, 81, 89, 118, 130, 136, 141, 167, 188, 205, 212, 232, 247, 277, 281, 307, 321, 330, 350, 368, 383, 395, 427, 427, 466, 478, 509, 523, 538, 546, 570, 575, 613, 617, 626, 671, 679, 690, 701, 709, 766, 786, 792, 827, 846, 876, 895, 902, 928, 935, 950, 965, 997, 1004, 1009, 1028, 1036, 1056, 1060, 1066, 1076, 1088, 1092, 1101, 1115, 1121, 1124, 1133, 1158, 1168, 1171, 1188, 1206, 1212, 1225, 1260, 1269, 1277, 1282, 1290, 1300, 1310, 1317, 1327, 1334, 1335, 1345, 1347, 1354, 1365, 1392, 1398, 1402, 1406, 1410, 1413, 1424, 1431, 1438, 1443, 1450, 1477, 1483, 1486, 1491, 1494, 1495, 1497, 1497, 1512, 1513, 1521, 1558, 1730, 1738, 2928, 2936, 2967, 3005, 3019, 3023, 3025, 3038, 3040, 3040, 3043, 3054, 3060, 3070, 3076, 3084, 3086, 3097, 3116, 3122, 3128, 3133, 3155, 3532, 3665, 3749, 3755, 3843
Zero-point energy: 1180 kJ/mol
Entropy at 298.15 K (vibrations below 60 cm^-1 counted as 60): 709.2 J/(mol K)
Rotational constants (GHz): 0.343, 0.160, 0.135

### CC(=O)NCN(CNN)[C@@H]1CCC[C@H]2CCC[C@@H]2CC1, C15H30N4O

50
CC(=O)NCN(CNN)[C@@H]1CCC[C@H]2CCC[C@@H]2CC1 C15H30N4O
H 1.2613 -0.4878 -3.5576
C 0.2393 -0.0763 3.3611
H 1.3972 -1.7872 0.4362
H -1.8039 0.0487 5.2980
N -0.5201 -0.2721 2.1241
H -1.3382 -0.1802 -2.2170
N 0.9537 -2.0729 1.2898
H -0.9926 -1.6763 0.6802
H 3.7642 -2.6129 2.2722
H 2.0078 0.0211 -1.1469
C 0.3281 1.1453 -4.6093
C -1.0335 0.7964 -2.5999
H 0.5804 0.7600 -5.5959
O 1.2179 -3.2306 3.2207
C -1.7895 2.1591 -0.5545
C -1.7353 0.9141 0.3460
C -0.3984 -1.6058 1.5882
H 0.1645 0.9844 3.6071
H -0.7948 -2.3140 2.3128
N -0.2455 -0.8489 4.4759
H 2.2312 0.9866 -3.5069
H 1.3014 -0.3258 3.2460
H -2.5801 0.8960 1.0342
H -2.1011 -0.5316 3.7983
C 0.9483 0.2426 -0.9847
H -3.0074 1.5338 -2.2229
C -1.9788 1.8566 -2.0394
H -0.4816 1.7366 1.8327
H 0.4171 2.2335 -4.6442
H 1.0572 2.0240 0.1865
H -1.8541 1.3888 -4.5560
C -0.4627 0.8535 1.1877
H -2.5920 2.8195 -0.2247
H 0.4332 -0.7238 -0.9645
H 3.2397 -4.2568 1.9341
H -0.0157 -1.8261 4.3493
C 0.8458 0.9679 0.3679
H 1.6518 0.6235 1.0192
H 0.6287 2.0758 -2.0656
C 3.0575 -3.2121 1.6997
H -1.8217 0.0116 -0.2601
N -1.6514 -0.7423 4.6861
C 0.4544 1.0048 -2.2233
H 3.2239 -3.0380 0.6387
C -1.0757 0.7433 -4.1489
H -1.2915 -0.2715 -4.4851
C 1.2101 0.6043 -3.4932
H -0.8699 2.7340 -0.4319
C 1.6615 -2.8547 2.1472
H -1.8406 2.7821 -2.6072

Frequencies (harmonic, cm-1): 33, 46, 52, 55, 65, 80, 85, 116, 133, 149, 159, 196, 211, 227, 235, 248, 258, 314, 325, 339, 368, 378, 388, 405, 432, 434, 473, 486, 497, 551, 566, 594, 613, 620, 640, 683, 713, 777, 825, 835, 849, 857, 871, 876, 906, 930, 938, 950, 954, 963, 989, 995, 1010, 1018, 1027, 1038, 1054, 1060, 1066, 1072, 1086, 1111, 1119, 1133, 1146, 1147, 1159, 1182, 1185, 1200, 1212, 1224, 1237, 1263, 1264, 1286, 1287, 1295, 1307, 1308, 1318, 1330, 1333, 1342, 1346, 1348, 1350, 1359, 1364, 1381, 1391, 1393, 1397, 1400, 1401, 1413, 1417, 1440, 1477, 1484, 1487, 1490, 1492, 1494, 1495, 1496, 1497, 1508, 1515, 1516, 1539, 1548, 1679, 1742, 2991, 2996, 3000, 3011, 3016, 3020, 3027, 3033, 3038, 3043, 3047, 3049, 3054, 3056, 3058, 3066, 3069, 3082, 3086, 3087, 3091, 3099, 3106, 3132, 3136, 3157, 3430, 3531, 3548, 3655
Zero-point energy: 1203 kJ/mol
Entropy at 298.15 K (vibrations below 60 cm^-1 counted as 60): 622.6 J/(mol K)
Rotational constants (GHz): 0.549, 0.191, 0.154

### CC(=O)NCN(c1nc(CCNN)ns1)[C@@H](NN)C(=O)O, C9H18N8O3S

39
CC(=O)NCN(c1nc(CCNN)ns1)[C@@H](NN)C(=O)O C9H18N8O3S
C -3.8017 -1.2574 0.8185
N 0.3890 0.9734 -0.6752
H -2.6985 -1.3967 -1.3867
C 2.2176 3.0014 0.4855
H 4.9885 1.5048 0.5061
O 0.3343 -1.3966 1.7398
O 2.3642 -1.0161 0.8670
H 2.6268 1.1752 -0.2615
H -1.7503 -2.8394 -1.0077
S -2.1207 1.2850 -0.7846
C -1.9603 -1.8160 -0.7033
C -0.7201 0.2715 -0.7521
H 1.7380 2.6759 1.4194
H -4.6982 -2.0949 2.5550
N -2.5478 -1.7637 0.6146
N 4.1179 1.6970 0.9813
H 0.6797 4.2854 -0.3259
C 1.1528 3.3334 -0.5557
C 0.0686 2.3078 -0.6498
C 1.2201 -1.3353 0.7188
N 0.8891 -2.1201 -2.8575
H 3.8470 0.8406 1.4532
H 0.3023 -2.8320 -0.4824
H 0.3827 -1.3682 -3.3133
N -0.7161 -1.0857 -0.7946
C 0.5593 -1.7768 -0.5868
N 1.5018 -1.6638 -1.6547
H 0.8140 -1.1190 2.5309
H -1.9396 -1.9010 1.4033
H -4.9470 -0.3591 2.3581
O -4.5324 -0.9425 -0.1018
H 1.6419 3.4270 -1.5280
C -4.2216 -1.1602 2.2625
H 1.6286 -2.4214 -3.4751
N -1.1923 2.6605 -0.7021
N 3.1513 2.0112 -0.0322
H -3.3782 -0.9788 2.9260
H 1.8180 -0.7029 -1.7229
H 2.7913 3.8977 0.7138

Frequencies (harmonic, cm-1): 9, 28, 39, 44, 48, 56, 60, 79, 98, 103, 111, 126, 147, 163, 167, 206, 222, 234, 245, 280, 292, 310, 317, 340, 368, 391, 417, 463, 481, 514, 516, 524, 584, 586, 614, 619, 631, 650, 664, 716, 738, 763, 798, 830, 833, 898, 907, 929, 938, 981, 998, 1000, 1028, 1051, 1059, 1073, 1096, 1108, 1123, 1141, 1168, 1187, 1205, 1214, 1257, 1265, 1277, 1281, 1295, 1326, 1338, 1342, 1350, 1370, 1384, 1387, 1398, 1406, 1421, 1470, 1476, 1496, 1506, 1510, 1521, 1524, 1537, 1543, 1576, 1675, 1680, 1757, 1838, 2963, 3048, 3055, 3070, 3077, 3096, 3123, 3123, 3130, 3168, 3463, 3471, 3501, 3506, 3570, 3588, 3635, 3765
Zero-point energy: 826 kJ/mol
Entropy at 298.15 K (vibrations below 60 cm^-1 counted as 60): 671.8 J/(mol K)
Rotational constants (GHz): 0.398, 0.212, 0.182

### CC(=O)NCN1C[C@@H]2CN[C@@H](C)C[C@@]21[Si](C)(C)C, C13H27N3OSi

45
CC(=O)NCN1C[C@@H]2CN[C@@H](C)C[C@@]21[Si](C)(C)C C13H27N3OSi
H -1.5689 -4.6003 -1.4688
C 5.0593 0.8551 1.4237
N 3.1262 0.4480 0.0131
H -2.6865 -3.3030 -1.9009
C 0.6051 -0.0915 1.6275
N -1.6491 -2.8474 0.5522
H 5.1083 1.0074 2.4980
H 0.6496 0.9557 1.9354
N 0.8802 -0.2801 0.1872
H -2.6153 -2.5412 0.4869
H -1.2030 2.5436 1.7761
Si -1.3590 1.5122 -0.4800
H 3.5438 -0.4519 -0.1430
H 5.8010 1.5016 0.9583
H 1.7328 0.4763 -1.5339
C -3.2192 1.2985 -0.3932
H -1.6234 -0.0623 1.8910
H 0.0497 -2.9505 -0.5921
C -0.8254 -0.6007 1.3781
H 5.2975 -0.1799 1.1868
H 0.1582 2.3336 -2.2827
C -0.8932 2.8264 0.7686
H -3.7033 2.2723 -0.4910
H -3.6051 0.6594 -1.1874
H -1.1229 1.3183 -2.9486
H 0.1740 3.0456 0.7986
C -0.9562 -2.1134 1.6011
H -1.4701 2.9761 -2.4659
H -1.1445 -3.4435 -2.7445
H 1.5476 1.6984 -0.2548
C -0.5873 -0.2019 -0.1148
C 3.6921 1.2724 0.9408
C -0.8999 2.0831 -2.2029
H -1.4166 3.7512 0.5150
H -0.3960 -1.0579 -2.0717
C 1.7792 0.6495 -0.4577
O 3.1581 2.2969 1.3285
C -1.0279 -1.1961 -1.1883
H 1.2319 -0.6910 2.2897
H -2.0545 -0.9769 -1.5048
C -1.6316 -3.5584 -1.7760
C -0.9929 -2.6559 -0.7382
H -3.5310 0.8737 0.5625
H -1.4554 -2.3053 2.5515
H 0.0438 -2.5464 1.6704

Frequencies (harmonic, cm-1): 28, 37, 48, 52, 65, 68, 90, 125, 134, 140, 158, 164, 185, 200, 206, 222, 230, 239, 250, 268, 273, 300, 319, 341, 368, 414, 434, 443, 461, 475, 543, 557, 628, 635, 646, 685, 691, 696, 700, 753, 758, 772, 783, 802, 852, 860, 863, 874, 885, 901, 914, 951, 956, 1003, 1007, 1021, 1034, 1058, 1105, 1110, 1123, 1139, 1146, 1158, 1177, 1183, 1193, 1227, 1246, 1260, 1272, 1288, 1291, 1300, 1306, 1311, 1316, 1330, 1364, 1367, 1390, 1401, 1403, 1415, 1422, 1457, 1460, 1462, 1465, 1472, 1473, 1479, 1479, 1480, 1490, 1496, 1502, 1503, 1507, 1526, 1551, 1747, 2999, 3022, 3025, 3026, 3026, 3031, 3032, 3035, 3036, 3050, 3056, 3058, 3082, 3083, 3090, 3099, 3099, 3103, 3105, 3114, 3116, 3119, 3128, 3136, 3156, 3475, 3647
Zero-point energy: 1037 kJ/mol
Entropy at 298.15 K (vibrations below 60 cm^-1 counted as 60): 643.4 J/(mol K)
Rotational constants (GHz): 0.492, 0.274, 0.219